Reaction energies (calculated, gas phase, 298.15 K, from a machine-learned potential, ±0.6 kcal/mol)

reaction	type	reaction enthalpy (kcal/mol)
ClCSC1CNCNC1 + hydrogen chloride, Cl ⇌ CSC1CNCNC1 + chlorine, ClCl	reverse of the chlorination of a saturated carbon	27.9
CS(=O)C1CNCNC1 + water, O ⇌ CSC1CNCNC1 + hydrogen peroxide, OO	reverse of the oxidation of the sulfur atom with hydrogen peroxide	50.8